Computed enthalpies of isomers (isolated molecules, 298.15 K, ±0.016 eV)

C4H12NO4P

isomer: enthalpy above the lowest of these (eV)
NCCCCOP(=O)(O)O: 0.190
C[C@H](CCN)OP(=O)(O)O: 0.000
CO[P@](=O)(O)OCN(C)C: 1.196
COP(=O)(OC)OCCN: 1.467

C8H16

CCCCC1CCC1: 0.442
CCC/C=C/C(C)C: 0.122
CC(C)/C=C/C(C)C: 0.056
C/C=C/CC(C)(C)C: 0.000

C16H31ClOSSi

C[C@]1(CCO)CC[C@H]([Si](C)(C)C)CC[C@@H]2[C@@H](Cl)SC[C@@H]21: 0.004
C[C@]1(CCO)CC[C@H]([Si](C)(C)C)CC[C@H]2[C@@H]1CS[C@H]2Cl: 0.043
C[C@]1(CCO)CC[C@H]([Si](C)(C)C)CC[C@H]2[C@H](Cl)SC[C@H]21: 0.000
C[C@]1(CCO)CC[C@H]([Si](C)(C)C)CC[C@H]2[C@@H](Cl)SC[C@H]21: 0.147